Bond dissociation enthalpies, calculated (gas phase, 298.15 K, some bonds left out, from a machine-learned potential, ±0.5 kcal/mol):

**CS(=O)NC(N)=O**

| bond | radicals formed | bond dissociation enthalpy (kcal/mol) |
| --- | --- | --- |
| N-H | CS(=O)NC([NH])=O + hydrogen atom, [H] | 111.2 |
| C-H | [CH2]S(=O)NC(N)=O + hydrogen atom, [H] | 102.7 |
| C-N | CS(=O)N[C]=O + amino radical, [NH2] | 98.7 |
| N-H | CS(=O)[N]C(N)=O + hydrogen atom, [H] | 94.8 |
| C-N | CS([NH])=O + N[C]=O | 81.9 |
| N-S | C[S]=O + [NH]C(N)=O | 58.6 |
| C-S | methyl radical, [CH3] + NC(=O)N[S]=O | 53.7 |

**CSc1cc(N(C)C)ccn1**

| bond | radicals formed | bond dissociation enthalpy (kcal/mol) |
| --- | --- | --- |
| C-H | CSc1cc(N(C)C)[c]cn1 + hydrogen atom, [H] | 112.7 |
| C-H | CSc1[c]c(N(C)C)ccn1 + hydrogen atom, [H] | 112.5 |
| C-H | CSc1cc(N(C)C)c[c]n1 + hydrogen atom, [H] | 107.5 |
| C-N | CSc1c[c]ccn1 + C[N]C | 97.2 |
| C-H | [CH2]Sc1cc(N(C)C)ccn1 + hydrogen atom, [H] | 94.4 |
| C-H | [CH2]N(C)c1ccnc(SC)c1 + hydrogen atom, [H] | 90.8 |
| C-S | C[S] + CN(C)c1c[c]ncc1 | 84.4 |
| C-N | C[N]c1ccnc(SC)c1 + methyl radical, [CH3] | 75.0 |
| C-S | methyl radical, [CH3] + CN(C)c1ccnc([S])c1 | 73.6 |

**C=CC(Cl)C=O**

| bond | radicals formed | bond dissociation enthalpy (kcal/mol) |
| --- | --- | --- |
| C-H | [CH]=CC(Cl)C=O + hydrogen atom, [H] | 112.0 |
| C-H | C=[C]C(Cl)C=O + hydrogen atom, [H] | 108.5 |
| C-H | C=CC(Cl)[C]=O + hydrogen atom, [H] | 91.0 |
| C-C | vinyl radical, [CH]=C + O=C[CH]Cl | 89.1 |
| C-H | C=C[C](Cl)C=O + hydrogen atom, [H] | 76.2 |
| C-C | C=C[CH]Cl + formyl radical, [CH]=O | 65.1 |
| C-Cl | C=C[CH]C=O + chlorine atom, [Cl] | 62.2 |

**NC(C=O)C(=O)OCBr**

| bond | radicals formed | bond dissociation enthalpy (kcal/mol) |
| --- | --- | --- |
| N-H | [NH]C(C=O)C(=O)OCBr + hydrogen atom, [H] | 102.0 |
| C-H | NC(C=O)C(=O)O[CH]Br + hydrogen atom, [H] | 99.1 |
| C-O | NC([C]=O)C=O + [O]CBr | 95.5 |
| C-H | NC([C]=O)C(=O)OCBr + hydrogen atom, [H] | 91.3 |
| C-N | amino radical, [NH2] + O=C[CH]C(=O)OCBr | 81.0 |
| C-H | N[C](C=O)C(=O)OCBr + hydrogen atom, [H] | 69.4 |
| C-Br | [CH2]OC(=O)C(N)C=O + bromine atom, [Br] | 67.2 |
| C-C | N[CH]C=O + O=[C]OCBr | 66.9 |
| C-C | N[CH]C(=O)OCBr + formyl radical, [CH]=O | 60.6 |